Computed bond dissociation enthalpies (gas phase, 298.15 K, ±0.5 kcal/mol):

CSc1ccc(C(N)=O)cc1O

bond	radicals formed	bond dissociation enthalpy (kcal/mol)
C-S	[CH3] (methyl radical) + NC(=O)c1ccc([S])c(O)c1	63.4
C-S	C[S] + NC(=O)c1cc[c]c(O)c1	89.8
C-C	CSc1cc[c]cc1O + N[C]=O	100.0
C-N	CSc1ccc([C]=O)cc1O + [NH2] (amino radical)	98.2
C-O	CSc1[c]cc(C(N)=O)cc1 + [OH] (hydroxyl radical)	114.4
C-H	[CH2]Sc1ccc(C(N)=O)cc1O + [H] (hydrogen atom)	95.7
C-H	CSc1[c]cc(C(N)=O)cc1O + [H] (hydrogen atom)	113.3
C-H	CSc1c[c]c(C(N)=O)cc1O + [H] (hydrogen atom)	111.8
N-H	CSc1ccc(C([NH])=O)cc1O + [H] (hydrogen atom)	110.5
C-H	CSc1ccc(C(N)=O)[c]c1O + [H] (hydrogen atom)	112.4
O-H	CSc1ccc(C(N)=O)cc1[O] + [H] (hydrogen atom)	87.3

CSc1ccc(F)c(CO)c1

bond	radicals formed	bond dissociation enthalpy (kcal/mol)
C-S	[CH3] (methyl radical) + OCc1cc([S])ccc1F	66.8
C-S	C[S] + OCc1c[c]ccc1F	86.6
C-F	CSc1cc[c]c(CO)c1 + [F] (fluorine atom)	126.2
C-C	CSc1c[c]c(F)cc1 + [CH2]O	101.4
C-O	[CH2]c1cc(SC)ccc1F + [OH] (hydroxyl radical)	81.7
C-H	[CH2]Sc1ccc(F)c(CO)c1 + [H] (hydrogen atom)	93.9
C-H	CSc1[c]cc(F)c(CO)c1 + [H] (hydrogen atom)	113.0
C-H	CSc1c[c]c(F)c(CO)c1 + [H] (hydrogen atom)	115.0
C-H	CSc1ccc(F)c([CH]O)c1 + [H] (hydrogen atom)	82.6
O-H	CSc1ccc(F)c(C[O])c1 + [H] (hydrogen atom)	104.5
C-H	CSc1[c]c(CO)c(F)cc1 + [H] (hydrogen atom)	113.1

CSc1ccc(N(C)C)c(Cc2ccccc2)c1

bond	radicals formed	bond dissociation enthalpy (kcal/mol)
C-S	[CH3] (methyl radical) + CN(C)c1ccc([S])cc1Cc1ccccc1	64.9
C-S	C[S] + CN(C)c1cc[c]cc1Cc1ccccc1	86.6
C-N	CSc1cc[c]c(Cc2ccccc2)c1 + C[N]C	93.4
C-N	C[N]c1ccc(SC)cc1Cc1ccccc1 + [CH3] (methyl radical)	64.7
C-C	CSc1c[c]c(N(C)C)cc1 + [CH2]c1ccccc1 (benzyl radical)	88.3
C-C	[CH2]c1cc(SC)ccc1N(C)C + [c]1ccccc1 (phenyl radical)	90.2
C-H	[CH2]Sc1ccc(N(C)C)c(Cc2ccccc2)c1 + [H] (hydrogen atom)	93.6
C-H	CSc1[c]cc(N(C)C)c(Cc2ccccc2)c1 + [H] (hydrogen atom)	111.7
C-H	CSc1c[c]c(N(C)C)c(Cc2ccccc2)c1 + [H] (hydrogen atom)	112.0
C-H	[CH2]N(C)c1ccc(SC)cc1Cc1ccccc1 + [H] (hydrogen atom)	91.6
C-H	CSc1ccc(N(C)C)c([CH]c2ccccc2)c1 + [H] (hydrogen atom)	81.8
C-H	CSc1ccc(N(C)C)c(Cc2[c]cccc2)c1 + [H] (hydrogen atom)	112.7
C-H	CSc1ccc(N(C)C)c(Cc2c[c]ccc2)c1 + [H] (hydrogen atom)	112.3
C-H	CSc1ccc(N(C)C)c(Cc2cc[c]cc2)c1 + [H] (hydrogen atom)	112.8
C-H	CSc1[c]c(Cc2ccccc2)c(N(C)C)cc1 + [H] (hydrogen atom)	111.6

CSc1ccc(N)cc1C

bond	radicals formed	bond dissociation enthalpy (kcal/mol)
C-S	[CH3] (methyl radical) + Cc1cc(N)ccc1[S]	62.3
C-S	C[S] + Cc1[c]ccc(N)c1	86.9
C-N	CSc1cc[c]cc1C + [NH2] (amino radical)	104.6
C-C	CSc1[c]cc(N)cc1 + [CH3] (methyl radical)	103.8
C-H	[CH2]Sc1ccc(N)cc1C + [H] (hydrogen atom)	93.7
C-H	CSc1[c]cc(N)cc1C + [H] (hydrogen atom)	112.9
C-H	CSc1c[c]c(N)cc1C + [H] (hydrogen atom)	113.4
N-H	CSc1ccc([NH])cc1C + [H] (hydrogen atom)	91.0
C-H	CSc1ccc(N)[c]c1C + [H] (hydrogen atom)	112.8
C-H	[CH2]c1cc(N)ccc1SC + [H] (hydrogen atom)	89.6